# Geometry (computed, isolated molecules, Å, at the energy minimum)

19
C6H10F2O
H -1.39 -0.84 -0.41
C 0.27 -0.03 0.73
H 0.91 1.57 -2.15
H -0.37 -2.59 0.73
F -0.92 -1.13 2.43
H 1.39 -0.80 -1.62
H -0.78 1.35 -1.74
C 0.23 1.03 -1.49
C -0.66 0.11 1.90
H 1.20 -0.45 1.09
H -0.12 2.11 0.39
C 0.34 -0.48 -1.62
H -0.14 -0.89 -2.51
O 0.00 -2.34 -0.11
C -0.30 -0.98 -0.34
H -1.61 0.57 1.66
H 1.54 1.64 0.15
C 0.51 1.31 0.00
F -0.08 0.84 2.90
SMILES: O[C@@H]1CCC[C@H]1C(F)F

53
C18H32FNO
H -3.80 -0.57 0.24
C 1.86 -0.64 1.33
F -0.44 -3.90 -0.37
H -0.63 -2.41 0.96
C 2.54 0.69 1.61
C 0.20 3.69 1.29
O 0.84 2.04 -0.31
C 1.21 4.17 2.35
C -0.35 -2.52 -0.09
H -3.53 0.03 -3.98
C 0.48 2.20 1.05
H -4.73 0.27 -2.02
H 0.36 4.20 0.35
C 2.01 -2.96 0.71
H -2.76 -2.28 -3.46
H -0.83 3.87 1.59
H 2.18 -0.50 -0.64
H -2.27 0.69 -2.96
H -4.22 -1.39 -1.91
H 3.12 0.98 0.73
C 2.75 -1.87 1.50
C -3.22 -0.05 -0.54
C -3.85 -0.36 -1.90
H 2.91 -2.13 2.54
H 0.84 1.08 -0.47
H 1.52 5.20 2.20
H -3.31 1.02 -0.33
N 1.38 -0.74 -0.06
C -1.39 -1.81 -0.96
H -0.18 -0.96 -2.51
C -2.92 -0.18 -3.10
C -0.96 -1.73 -2.42
H -0.50 -2.68 -2.72
C 1.63 1.84 2.02
H 2.69 -3.64 0.21
H 0.98 -0.74 1.98
H 1.16 1.58 2.98
H 1.37 -2.42 -1.32
H -0.40 1.59 1.26
H -1.48 -0.38 0.67
H 3.72 -1.65 1.05
H 2.94 3.39 1.31
H 3.27 0.54 2.42
H -2.27 -2.45 -0.89
H 1.38 -3.56 1.37
C 1.12 -2.17 -0.29
C 2.36 3.17 2.21
H 0.79 4.09 3.35
H -1.13 0.32 -0.89
C -1.75 -0.43 -0.39
H 3.04 3.17 3.06
C -2.08 -1.42 -3.41
H -1.64 -1.32 -4.40
SMILES: O[C@@H]1CCC[C@@H]1C[C@@H]1CC[C@@H]([C@H](F)C2CCCCCC2)N1